## Conformers, computed (gas phase, atoms numbered as in the SMILES, hydrogens last, from a machine-learned potential, ±0.4 kJ/mol)

### C[C@H]1CC[C@](C(C)(C)C)(C(F)(F)F)[C@@H]1N

conformer	shape	relative energy (kJ/mol)
1	C4-C5-C6-C7 -72°; C4-C5-C10-F11 -65°; C5-C14-N15-H34 -61°	0.0
2	C4-C5-C6-C7 -73°; C4-C5-C10-F11 -63°; C5-C14-N15-H34 -179°	10.0
3	C4-C5-C6-C7 -164°; C4-C5-C10-F11 78°; C5-C14-N15-H34 170°	13.2
4	C4-C5-C6-C7 -41°; C4-C5-C10-F11 -170°; C5-C14-N15-H34 -175°	25.2

### C[C@H]1CC[C@@](C(C)(C)C)(C(F)(F)F)[C@@H]1N

conformer	shape	relative energy (kJ/mol)
1	C4-C5-C6-C7 -69°; C4-C5-C10-F11 -76°; C5-C14-N15-H34 -172°	0.0
2	C4-C5-C6-C7 50°; C4-C5-C10-F11 -75°; C5-C14-N15-H34 -54°	3.5
3	C4-C5-C6-C7 -75°; C4-C5-C10-F11 -76°; C5-C14-N15-H34 -170°	11.5
4	C4-C5-C6-C7 165°; C4-C5-C10-F11 45°; C5-C14-N15-H34 61°	14.0

### OC#CN1CO[C@H](C(F)(F)F)[C@]2(Cl)C[C@H]12

conformer	shape	relative energy (kJ/mol)
1	O6-C7-C8-F9 -59°	0.0
2	O6-C7-C8-F9 -59°	11.5
3	O6-C7-C8-F9 62°	13.8
4	O6-C7-C8-F9 62°	19.3

### OC#CN1CO[C@H](C(F)(F)F)[C@@]2(Cl)C[C@@H]12

conformer	shape	relative energy (kJ/mol)
1	O6-C7-C8-F9 -85°	0.0
2	O6-C7-C8-F9 35°	11.9
3	O6-C7-C8-F9 -52°	13.4
4	O6-C7-C8-F9 61°	18.7

### CC#C[C@H](C=O)/C=C\C(C)(C)C

conformer	shape	relative energy (kJ/mol)
1	C3-C4-C5-O6 125°; C3-C4-C7-C8 -131°; C7-C8-C9-C10 -61°	0.0
2	C3-C4-C5-O6 129°; C3-C4-C7-C8 -156°; C7-C8-C9-C10 -107°	0.1
3	C3-C4-C5-O6 -134°; C3-C4-C7-C8 -71°; C7-C8-C9-C10 -145°	1.7
4	C3-C4-C5-O6 -133°; C3-C4-C7-C8 -71°; C7-C8-C9-C10 -144°	1.8
5	C3-C4-C5-O6 -131°; C3-C4-C7-C8 -105°; C7-C8-C9-C10 174°	3.1

### C[C@H](Cl)Cc1ccccc1

conformer	shape	relative energy (kJ/mol)
1	C1-C2-C4-C5 -65°; C2-C4-C5-C6 -75°	0.0
2	C1-C2-C4-C5 -172°; C2-C4-C5-C6 -98°	2.2
3	C1-C2-C4-C5 54°; C2-C4-C5-C6 -92°	3.4